Tautomeric equilibria (calculated, isolated molecules, 298.15 K, machine-learned potential, ±0.4 kcal/mol)

| tautomer A | tautomer B | ΔH (A to B) (kcal/mol) | ΔG (A to B) (kcal/mol) |
| --- | --- | --- | --- |
| CCC(=NO)[N+](=O)[O-] | CCC(N=O)[N+](=O)[O-] | 14.0 | 13.3 |